Distorted molecules: calculated positions (Å), displacements from the relaxed shape (Å), forces (kJ/mol/Å, ±0.9) and work on the way back, half of force times distance (kJ/mol); atoms in the order of the SMILES, hydrogens last

# N#CCCCCC=O

atom x y z dx dy dz Fx Fy Fz work
N1 -0.286 2.762 2.430 -0.062 -0.016 -0.009 163.8 -141.4 -124.5 3.4
C2 0.469 2.070 1.841 -0.020 0.001 -0.026 -215.7 183.5 173.6 0.0
C3 1.306 1.166 1.108 -0.051 0.025 -0.032 270.1 -99.5 87.6 9.5
C4 0.575 -0.060 0.618 -0.015 0.025 -0.023 -172.1 -134.9 160.4 2.2
C5 -0.582 0.287 -0.339 -0.063 0.002 -0.004 433.5 61.1 -256.9 13.1
C6 -1.317 -0.824 -0.906 -0.055 0.107 -0.044 798.8 -727.7 575.8 73.6
C7 -0.472 -1.822 -1.832 -0.011 -0.044 -0.021 -450.5 164.1 189.5 3.1
O8 0.562 -1.466 -2.200 -0.088 0.040 -0.003 456.0 53.5 -169.0 18.7
H9 1.783 1.717 0.298 -0.016 0.042 -0.001 -5.0 -4.6 -12.2 0.1
H10 2.198 0.803 1.798 0.030 -0.043 -0.005 -172.1 85.3 -116.3 4.1
H11 1.263 -0.772 0.173 -0.038 -0.021 0.019 11.5 11.9 -12.0 0.5
H12 0.139 -0.598 1.583 -0.029 0.019 0.088 68.0 90.1 -183.7 8.2
H13 -0.074 0.894 -1.221 0.016 0.063 -0.045 -105.7 -86.4 156.6 7.1
H14 -1.239 0.881 0.144 -0.011 -0.071 -0.014 -195.6 221.3 145.8 7.8
H15 -2.082 -0.643 -1.358 0.086 -0.004 0.042 -861.5 223.3 -475.2 47.5
H16 -1.553 -1.573 -0.005 0.053 0.004 0.044 -14.3 141.7 -156.2 3.5
H17 -0.977 -2.720 -2.204 -0.015 -0.024 -0.037 -9.3 -41.3 16.4 -0.3

Sum of the work: 202.2 kJ/mol. Energy above the relaxed shape: 189.1 kJ/mol

# Cc1ccc(C=C=Cc2ccccc2)cc1

atom x y z dx dy dz Fx Fy Fz work
C1 1.682 -3.479 3.847 0.058 -0.066 -0.006 -378.2 424.1 61.2 25.1
C2 1.594 -2.612 2.582 0.000 0.000 0.000 49.1 -77.4 27.2 0.0
C3 2.285 -3.026 1.448 0.000 0.000 0.000 -0.6 7.9 -12.6 0.0
C4 2.251 -2.278 0.275 0.000 0.000 0.000 0.4 0.4 -3.2 0.0
C5 1.524 -1.091 0.208 0.000 0.000 0.000 0.9 -1.8 1.6 0.0
C6 1.521 -0.311 -1.038 0.000 0.000 0.000 -2.1 4.6 -1.9 0.0
C7 0.964 0.869 -1.183 0.000 0.000 0.000 2.2 -4.5 0.1 0.0
C8 0.394 2.044 -1.311 0.000 0.000 0.000 -1.3 0.6 -0.4 0.0
C9 -1.003 2.265 -1.718 0.000 0.000 0.000 1.9 2.9 1.3 0.0
C10 -1.874 1.201 -1.969 0.000 0.000 0.000 -0.2 -2.1 -0.3 0.0
C11 -3.185 1.442 -2.350 0.000 0.000 0.000 -0.6 -3.6 -0.5 0.0
C12 -3.650 2.748 -2.488 0.000 0.000 0.000 -0.7 1.1 0.7 0.0
C13 -2.791 3.811 -2.239 0.000 0.000 0.000 0.6 2.5 0.3 0.0
C14 -1.476 3.571 -1.855 0.000 0.000 0.000 -2.1 -3.2 -1.5 0.0
C15 0.821 -0.675 1.344 0.000 0.000 0.000 4.5 -4.4 -4.6 0.0
C16 0.859 -1.425 2.507 0.000 0.000 0.000 -2.5 -13.8 27.5 0.0
H17 0.645 -3.840 4.069 0.000 0.000 0.000 89.4 -7.8 -15.3 0.0
H18 2.339 -4.231 3.783 0.000 0.000 0.000 228.2 -258.6 -26.8 0.0
H19 1.905 -2.789 4.700 0.000 0.000 0.000 11.8 -74.0 -54.3 0.0
H20 2.863 -3.941 1.480 0.000 0.000 0.000 -1.0 1.8 -1.0 0.0
H21 2.800 -2.616 -0.595 0.000 0.000 0.000 -0.4 0.7 -0.1 0.0
H22 2.029 -0.751 -1.891 0.000 0.000 0.000 -0.1 0.2 0.8 0.0
H23 0.986 2.931 -1.106 0.000 0.000 0.000 0.1 0.6 -0.2 0.0
H24 -1.514 0.186 -1.861 0.000 0.000 0.000 -0.7 1.2 -0.1 0.0
H25 -3.849 0.610 -2.541 0.000 0.000 0.000 0.3 0.6 0.2 0.0
H26 -4.673 2.933 -2.784 0.000 0.000 0.000 0.7 -0.2 -0.3 0.0
H27 -3.143 4.828 -2.342 0.000 0.000 0.000 0.1 -0.6 0.1 0.0
H28 -0.809 4.400 -1.662 0.000 0.000 0.000 1.1 1.4 0.5 0.0
H29 0.248 0.242 1.306 0.000 0.000 0.000 -0.8 0.5 1.2 0.0
H30 0.310 -1.086 3.377 0.000 0.000 0.000 -0.1 1.3 0.2 0.0

Sum of the work: 25.1 kJ/mol. Energy above the relaxed shape: 23.4 kJ/mol

# CC(C)CSSCBr

atom x y z dx dy dz Fx Fy Fz work
C1 -1.639 -1.351 0.072 -0.003 0.194 -0.081 -452.3 -751.3 161.5 78.7
C2 -0.597 -0.605 0.517 0.005 -0.071 -0.119 -556.0 978.4 529.1 67.6
C3 -0.951 -0.100 2.047 -0.120 0.072 -0.049 811.7 -617.3 -221.4 65.5
C4 -0.711 0.771 -0.174 -0.063 0.084 0.097 202.1 -783.6 -555.4 66.2
S5 0.496 1.839 0.093 -0.133 -0.111 0.055 196.3 471.9 107.3 36.3
S6 2.289 1.008 0.095 -0.094 0.066 0.223 90.3 -26.9 -284.9 36.9
C7 2.767 1.203 -1.824 0.009 0.157 0.048 -16.9 -353.8 47.4 26.7
Br8 1.801 -0.246 -3.082 0.016 -0.026 -0.082 -0.9 85.0 87.8 4.7
H9 -2.783 -1.028 0.362 -0.140 0.101 0.138 294.0 -84.5 -148.0 35.1
H10 -1.294 -1.908 -0.775 0.165 -0.082 0.110 -122.5 50.8 -189.1 22.6
H11 -1.442 -2.514 0.683 0.163 -0.065 -0.077 -114.2 281.5 -64.0 16.0
H12 0.234 -1.057 0.545 -0.156 -0.074 0.012 621.2 -267.8 -8.8 38.6
H13 -0.154 0.513 2.410 -0.060 -0.032 -0.042 75.5 40.9 1.8 3.0
H14 -1.716 0.261 2.471 0.106 -0.007 0.243 -654.1 241.9 163.3 15.7
H15 -0.726 -1.112 2.496 0.048 -0.051 -0.229 -52.6 100.4 59.5 10.6
H16 -0.565 0.169 -1.288 0.027 -0.230 0.030 -60.5 268.4 158.7 29.3
H17 -1.686 1.057 -0.118 -0.109 -0.187 0.001 -222.3 146.6 29.7 1.6
H18 2.496 2.090 -2.323 -0.030 0.058 -0.067 -32.9 110.4 4.0 -3.6
H19 3.699 0.715 -2.183 -0.112 -0.095 -0.189 -6.2 108.8 121.3 16.3

Sum of the work: 567.8 kJ/mol. Energy above the relaxed shape: 608.0 kJ/mol

# Cc1ccc(-c2cc(C(C)C)[nH]n2)cc1

atom x y z dx dy dz Fx Fy Fz work
C1 -2.789 -3.116 3.768 0.013 -0.010 0.006 11.5 28.7 -68.9 0.3
C2 -2.155 -2.305 2.668 0.021 -0.005 0.009 -283.8 -65.0 -124.2 3.4
C3 -0.954 -1.733 2.737 -0.042 0.006 -0.062 316.4 -27.8 398.7 19.1
C4 -0.349 -1.002 1.754 -0.009 -0.011 -0.021 257.0 159.0 31.4 2.4
C5 -1.021 -0.748 0.609 0.001 0.036 0.031 -81.0 -7.8 -230.4 3.8
C6 -0.409 0.016 -0.512 0.014 0.014 -0.006 -25.0 -55.0 59.3 0.7
C7 0.873 0.619 -0.560 0.023 -0.001 -0.016 -105.3 -15.0 -17.6 1.1
C8 0.902 1.216 -1.800 -0.026 -0.007 -0.019 159.8 61.6 65.4 2.9
C9 1.990 2.050 -2.420 -0.002 0.003 0.014 28.0 -28.2 -41.1 0.4
C10 2.115 3.429 -1.782 -0.005 0.019 -0.028 32.4 -86.0 134.6 2.8
C11 3.362 1.312 -2.403 0.032 -0.001 0.031 -103.9 27.4 -85.0 3.0
N12 -0.266 0.946 -2.380 -0.018 -0.001 0.010 -27.2 55.0 -210.6 0.8
N13 -1.075 0.192 -1.659 0.012 -0.016 -0.015 -52.1 -25.0 89.4 0.8
C14 -2.301 -1.342 0.436 -0.006 0.005 0.004 42.1 14.9 113.4 -0.1
C15 -2.878 -2.075 1.460 -0.020 0.015 0.003 74.6 -17.9 5.0 0.9
H16 -2.119 -3.235 4.590 0.002 -0.025 -0.015 35.7 0.9 61.2 0.4
H17 -3.700 -2.638 4.087 0.017 -0.005 -0.035 -27.5 18.6 29.4 0.8
H18 -3.065 -4.100 3.420 0.000 0.005 0.005 -2.6 -31.4 -20.0 0.1
H19 -0.371 -1.870 3.734 -0.008 0.017 0.013 -89.6 18.8 -173.1 0.6
H20 0.700 -0.538 1.904 0.054 0.031 -0.010 -185.1 -94.3 -10.9 6.4
H21 1.596 0.637 0.221 -0.011 0.012 0.001 37.4 7.6 12.6 0.2
H22 1.690 2.191 -3.464 0.003 -0.017 0.008 18.2 1.1 -6.9 0.0
H23 2.878 4.037 -2.216 0.010 0.017 0.044 45.8 28.1 -63.9 0.9
H24 1.187 3.948 -1.807 0.014 0.002 -0.045 -70.9 46.5 -0.4 0.4
H25 2.419 3.319 -0.720 -0.009 0.034 -0.003 -31.1 -0.5 -43.7 -0.2
H26 3.255 0.358 -2.931 0.004 0.009 0.002 17.4 15.5 13.7 -0.1
H27 3.681 1.117 -1.393 0.017 -0.019 0.018 18.2 3.0 32.7 -0.4
H28 4.082 1.942 -2.936 -0.010 0.036 0.004 4.6 -22.6 24.2 0.4
H29 -0.551 1.223 -3.327 -0.017 -0.006 -0.017 27.8 -28.4 88.5 0.9
H30 -2.843 -1.200 -0.461 -0.013 -0.008 0.033 -28.0 20.1 -78.0 1.2
H31 -3.842 -2.529 1.286 0.002 -0.011 -0.038 -13.8 -2.1 15.0 0.3

Sum of the work: 54.0 kJ/mol. Energy above the relaxed shape: 55.4 kJ/mol